Torsional profiles of C=C[C@@H]1CSCS1, computed (isolated molecules, the rest relaxed at each angle, atoms numbered as in the SMILES, hydrogens last, ±0.004 eV)

| C1-C2-C3-C4 angle (degrees) | relative energy (eV) |
| --- | --- |
| -150 | 0.049 |
| -120 | 0.000 |
| -90 | 0.075 |
| -60 | 0.149 |
| -30 | 0.106 |
| 0 | 0.070 |
| 30 | 0.102 |
| 60 | 0.111 |
| 90 | 0.096 |
| 120 | 0.084 |
| 150 | 0.103 |
| 180 | 0.117 |